Calculated isomers (gas phase, 298.15 K, ±1 kJ/mol):

**C6H11N3O**

isomer,relative enthalpy (kJ/mol)
CN(C)/C(CCC#N)=N\O,19
CN(C)/C(CCC#N)=N/O,0

**C12H13F3**

isomer,relative enthalpy (kJ/mol)
CC/C(C)=C\c1ccc(C(F)(F)F)cc1,0
CC/C(C)=C/c1ccc(C(F)(F)F)cc1,0

**C10H16N4O3S**

isomer,relative enthalpy (kJ/mol)
O=S(=O)(CCn1ccc(/C=N\O)n1)[C@@H]1CCNC1,7
O=S(=O)(CCn1ccc(/C=N/O)n1)[C@@H]1CCNC1,0